## Enthalpies of isomers of C13H11NOS, calculated (gas phase, 298.15 K, ±0.3 kcal/mol)

| isomer | ΔH relative to the lowest isomer listed (kcal/mol) |
| --- | --- |
| O=C1N[C@@H](c2ccccc2)[C@H]1c1cccs1 | 0.0 |
| O=C1N[C@@H](c2ccccc2)[C@@H]1c1cccs1 | 0.0 |